# Computed reaction enthalpies from bond strengths (gas phase, 298.15 K, bond dissociation enthalpies in kJ/mol, machine-learned potential, ±2 kJ/mol)

N#Cc1cccc(NC(=O)CBr)c1 + Br -> BrCBr + N#Cc1cccc(NC=O)c1: ΔH 57.6 kJ/mol
  broken: C-C in N#Cc1cccc(NC(=O)CBr)c1 362.0, Br-H in Br 364.7
  formed: C-Br in BrCBr 274.0, C-H in N#Cc1cccc(NC=O)c1 395.1